Computed positions (Å), relaxed molecules. Atoms in the order of the SMILES, hydrogens last

# O=C(CCc1ccccc1)SCc1ccco1

atom,x (Å),y (Å),z (Å)
O1,2.415,0.943,-0.601
C2,1.803,0.201,-1.334
C3,2.129,-1.266,-1.478
C4,1.966,-1.982,-0.129
C5,0.534,-1.985,0.333
C6,-0.331,-3.007,-0.056
C7,-1.671,-2.985,0.314
C8,-2.165,-1.930,1.075
C9,-1.311,-0.906,1.469
C10,0.030,-0.936,1.102
S11,0.423,0.722,-2.308
C12,0.332,2.450,-1.755
C13,-0.358,2.610,-0.457
C14,0.087,2.828,0.806
C15,-1.078,2.886,1.636
C16,-2.136,2.692,0.811
O17,-1.718,2.524,-0.471
H18,1.487,-1.724,-2.232
H19,3.165,-1.334,-1.814
H20,2.600,-1.483,0.603
H21,2.324,-3.006,-0.235
H22,0.049,-3.829,-0.649
H23,-2.328,-3.786,0.008
H24,-3.208,-1.909,1.360
H25,-1.686,-0.079,2.054
H26,0.687,-0.130,1.404
H27,1.353,2.814,-1.677
H28,-0.191,2.985,-2.545
H29,1.118,2.920,1.100
H30,-1.121,3.050,2.698
H31,-3.197,2.652,0.967

Bonds of each atom but hydrogen, with their lengths:
O1: C2 1.209
C2: O1 1.209, C3 1.510, S11 1.768
C3: C2 1.510, C4 1.536, H18 1.091, H19 1.091
C4: C3 1.536, C5 1.505, H20 1.089, H21 1.090
C5: C4 1.505, C6 1.394, C10 1.395
C6: C5 1.394, C7 1.390, H22 1.082
C7: C6 1.390, C8 1.391, H23 1.080
C8: C7 1.391, C9 1.390, H24 1.081
C9: C8 1.390, C10 1.391, H25 1.080
C10: C5 1.395, C9 1.391, H26 1.083
S11: C2 1.768, C12 1.817
C12: S11 1.817, C13 1.479, H27 1.087, H28 1.088
C13: C12 1.479, C14 1.357, O17 1.363
C14: C13 1.357, C15 1.432, H29 1.076
C15: C14 1.432, C16 1.356, H30 1.075
C16: C15 1.356, O17 1.359, H31 1.073
O17: C13 1.363, C16 1.359

# O=[N+]([O-])c1ccc(/C=C/C=C/C=C\CF)cc1

atom,x (Å),y (Å),z (Å)
O1,-6.823,0.936,-0.550
N2,-6.074,0.279,0.157
O3,-6.437,-0.456,1.064
C4,-4.635,0.376,-0.102
C5,-3.759,-0.362,0.683
C6,-2.401,-0.268,0.436
C7,-1.908,0.558,-0.585
C8,-0.485,0.696,-0.879
C9,0.532,0.115,-0.213
C10,1.915,0.308,-0.567
C11,2.941,-0.268,0.094
C12,4.322,-0.070,-0.290
C13,5.407,-0.575,0.321
C14,5.407,-1.426,1.543
F15,6.124,-2.592,1.292
C16,-2.825,1.284,-1.354
C17,-4.190,1.201,-1.122
H18,-4.150,-0.992,1.466
H19,-1.720,-0.846,1.043
H20,-0.241,1.341,-1.717
H21,0.333,-0.532,0.634
H22,2.126,0.955,-1.413
H23,2.716,-0.908,0.938
H24,4.480,0.552,-1.164
H25,6.387,-0.353,-0.083
H26,5.907,-0.919,2.369
H27,4.409,-1.717,1.857
H28,-2.460,1.924,-2.145
H29,-4.902,1.757,-1.711

Bonds of each atom but hydrogen, with their lengths:
O1: N2 1.222
N2: O1 1.222, O3 1.223, C4 1.465
O3: N2 1.223
C4: N2 1.465, C5 1.389, C17 1.385
C5: C4 1.389, C6 1.383, H18 1.078
C6: C5 1.383, C7 1.403, H19 1.080
C7: C6 1.403, C8 1.460, C16 1.400
C8: C7 1.460, C9 1.347, H20 1.085
C9: C8 1.347, C10 1.441, H21 1.084
C10: C9 1.441, C11 1.350, H22 1.086
C11: C10 1.350, C12 1.447, H23 1.083
C12: C11 1.447, C13 1.344, H24 1.084
C13: C12 1.344, C14 1.489, H25 1.083
C14: C13 1.489, F15 1.392, H26 1.091, H27 1.086
F15: C14 1.392
C16: C7 1.400, C17 1.387, H28 1.081
C17: C4 1.385, C16 1.387, H29 1.078

C8=C9 E: C7 and C10 on opposite sides
C10=C11 E: C9 and C12 on opposite sides
C12=C13 Z: C11 and C14 on the same side

# O=C1CC[C@@H]1OC(F)(F)F

atom,x (Å),y (Å),z (Å)
O1,-2.433,0.446,1.039
C2,-1.591,-0.150,0.440
C3,-1.300,-1.623,0.156
C4,0.190,-1.215,-0.004
C5,-0.244,0.258,-0.169
O6,0.441,1.272,0.539
C7,1.501,1.793,-0.096
F8,2.409,0.862,-0.415
F9,1.164,2.401,-1.237
F10,2.069,2.677,0.698
H11,-1.560,-2.316,0.950
H12,-1.757,-1.946,-0.777
H13,0.740,-1.343,0.924
H14,0.743,-1.648,-0.830
H15,-0.372,0.533,-1.218

Bonds of each atom but hydrogen, with their lengths:
O1: C2 1.193
C2: O1 1.193, C3 1.528, C5 1.534
C3: C2 1.528, C4 1.553, H11 1.085, H12 1.088
C4: C3 1.553, C5 1.544, H13 1.086, H14 1.084
C5: C2 1.534, C4 1.544, O6 1.414, H15 1.092
O6: C5 1.414, C7 1.341
C7: O6 1.341, F8 1.339, F9 1.336, F10 1.317
F8: C7 1.339
F9: C7 1.336
F10: C7 1.317

# C#CC(=O)CCC(=O)N(C)C

atom,x (Å),y (Å),z (Å)
C1,-2.536,1.087,3.967
C2,-1.909,1.151,2.939
C3,-1.113,1.213,1.720
O4,-1.547,1.726,0.712
C5,0.282,0.646,1.823
C6,0.909,0.463,0.456
C7,0.202,-0.657,-0.293
O8,-0.611,-1.368,0.279
N9,0.538,-0.838,-1.598
C10,-0.190,-1.814,-2.384
C11,1.401,0.051,-2.343
H12,-3.106,1.038,4.862
H13,0.232,-0.295,2.366
H14,0.866,1.343,2.431
H15,1.967,0.218,0.557
H16,0.837,1.391,-0.108
H17,-0.838,-1.316,-3.108
H18,-0.795,-2.415,-1.715
H19,0.511,-2.451,-2.923
H20,0.829,0.817,-2.874
H21,2.119,0.539,-1.693
H22,1.955,-0.531,-3.077

Bonds of each atom but hydrogen, with their lengths:
C1: C2 1.206, H12 1.062
C2: C1 1.206, C3 1.457
C3: C2 1.457, O4 1.211, C5 1.509
O4: C3 1.211
C5: C3 1.509, C6 1.515, H13 1.088, H14 1.094
C6: C5 1.515, C7 1.522, H15 1.091, H16 1.088
C7: C6 1.522, O8 1.222, N9 1.360
O8: C7 1.222
N9: C7 1.360, C10 1.449, C11 1.446
C10: N9 1.449, H17 1.092, H18 1.084, H19 1.090
C11: N9 1.446, H20 1.094, H21 1.085, H22 1.088